## Reaction energies (calculated, gas phase, 298.15 K, from a machine-learned potential, ±0.5 kcal/mol)

reaction: ΔH (kcal/mol), Gibbs energy of reaction (kcal/mol), log10 K
- NCC=CC[SiH3] + BrBr ⇌ NCC(Br)C(Br)C[SiH3]: -29.4, -17.1, 12.6
- O=C(O)C=CC[SiH3] + Br ⇌ O=C(O)CC(Br)C[SiH3]: -13.4, -2.1, 1.5